Computed bond lengths and angles of C[C@]1(Nc2nnc3cnncc3n2)N[C@H]2[C@@H](CCS1)N2C#N (gas phase, atoms numbered as in the SMILES, hydrogens last):

bond: length (Å)
C1-C2: 1.523
C2-N3: 1.468
N3-C4: 1.346
C4:N5: 1.396
N5:N6: 1.281
N6:C7: 1.370
C7:C8: 1.412
C8:N9: 1.310
N9:N10: 1.367
N10:C11: 1.309
C11:C12: 1.420
C12:N13: 1.352
C2-N14: 1.441
N14-C15: 1.418
C15-C16: 1.481
C16-C17: 1.505
C17-C18: 1.518
C18-S19: 1.803
C16-N20: 1.483
N20-C21: 1.350
C21#N22: 1.161
S19-C2: 1.843
N13:C4: 1.321
N20-C15: 1.487
C12:C7: 1.387
C1-H23: 1.087
C1-H24: 1.088
C1-H25: 1.089
N3-H26: 1.007
C8-H27: 1.082
C11-H28: 1.083
N14-H29: 1.010
C15-H30: 1.086
C16-H31: 1.084
C17-H32: 1.093
C17-H33: 1.091
C18-H34: 1.090
C18-H35: 1.088

angle: value (degrees)
C1-C2-N3: 110.9
C1-C2-N14: 108.9
C1-C2-S19: 106.5
N3-C2-N14: 113.1
N3-C2-S19: 105.8
N14-C2-S19: 111.4
C2-N3-C4: 125.6
N3-C4-N5: 112.0
N3-C4-N13: 121.4
N5-C4-N13: 126.6
C4-N5-N6: 119.1
N5-N6-C7: 118.1
N6-C7-C8: 120.8
N6-C7-C12: 121.2